Relaxed molecules: calculated positions (Å); atoms in the order of the SMILES, hydrogens last

**N#CC/C(=N\O)c1ccc([N+](=O)[O-])cc1**

Bonds of each atom but hydrogen, with their lengths:
N1: C2 1.156
C2: N1 1.156, C3 1.463
C3: C2 1.463, C4 1.511, H16 1.087, H17 1.088
C4: C3 1.511, N5 1.281, C7 1.476
N5: C4 1.281, O6 1.390
O6: N5 1.390, H18 0.962
C7: C4 1.476, C8 1.397, C15 1.400
C8: C7 1.397, C9 1.389, H19 1.080
C9: C8 1.389, C10 1.382, H20 1.079
C10: C9 1.382, N11 1.469, C14 1.388
N11: C10 1.469, O12 1.221, O13 1.222
O12: N11 1.221
O13: N11 1.222
C14: C10 1.388, C15 1.384, H21 1.077
C15: C7 1.400, C14 1.384, H22 1.079

Double bonds: C4=N5, N11=O12
Triple bond: N1#C2
Aromatic bonds: C7:C8, C7:C15, C8:C9, C9:C10, C10:C14, C14:C15

Angles: N1–C2–C3 178°, C2–C3–C4 112°, C3–C4–N5 123°, C3–C4–C7 120°, N5–C4–C7 117°, C4–N5–O6 112°, C4–C7–C8 120°, C4–C7–C15 120°, C8–C7–C15 119°, C7–C8–C9 121°, C8–C9–C10 119°, C9–C10–N11 119°, C9–C10–C14 122°, N11–C10–C14 119°, C10–N11–O12 118°, C10–N11–O13 117°, O12–N11–O13 125°, C10–C14–C15 119°, C7–C15–C14 121°

atom,x (Å),y (Å),z (Å)
N1,-0.739,2.923,2.773
C2,-0.203,1.901,2.709
C3,0.450,0.596,2.601
C4,1.112,0.410,1.255
N5,2.360,0.624,1.059
O6,3.005,1.063,2.209
C7,0.320,-0.046,0.096
C8,-1.071,0.082,0.099
C9,-1.822,-0.336,-0.992
C10,-1.163,-0.883,-2.077
N11,-1.953,-1.336,-3.230
O12,-3.167,-1.220,-3.163
O13,-1.345,-1.801,-4.182
C14,0.217,-1.025,-2.113
C15,0.955,-0.603,-1.021
H16,1.199,0.515,3.384
H17,-0.299,-0.179,2.753
H18,3.909,1.188,1.906
H19,-1.582,0.530,0.939
H20,-2.896,-0.238,-1.009
H21,0.686,-1.462,-2.979
H22,2.029,-0.706,-1.018

**C=CCc1ccc(C)cc1**

Bonds of each atom but hydrogen, with their lengths:
C1: C2 1.332, H11 1.080, H12 1.082
C2: C1 1.332, C3 1.507, H13 1.084
C3: C2 1.507, C4 1.502, H14 1.093, H15 1.093
C4: C3 1.502, C5 1.393, C10 1.393
C5: C4 1.393, C6 1.391, H16 1.083
C6: C5 1.391, C7 1.394, H17 1.082
C7: C6 1.394, C8 1.502, C9 1.395
C8: C7 1.502, H18 1.088, H19 1.088, H20 1.091
C9: C7 1.395, C10 1.389, H21 1.082
C10: C4 1.393, C9 1.389, H22 1.082

Double bond: C1=C2
Aromatic bonds: C4:C5, C4:C10, C5:C6, C6:C7, C7:C9, C9:C10

Angles: C1–C2–C3 126°, C2–C3–C4 114°, C3–C4–C5 121°, C3–C4–C10 121°, C5–C4–C10 118°, C4–C5–C6 121°, C5–C6–C7 121°, C6–C7–C8 121°, C6–C7–C9 118°, C8–C7–C9 121°, C7–C9–C10 121°, C4–C10–C9 121°

atom,x (Å),y (Å),z (Å)
C1,-2.930,0.644,0.532
C2,-2.397,1.863,0.475
C3,-0.944,2.176,0.229
C4,-0.074,0.966,0.041
C5,0.120,0.414,-1.223
C6,0.898,-0.726,-1.393
C7,1.503,-1.350,-0.303
C8,2.323,-2.596,-0.483
C9,1.307,-0.796,0.962
C10,0.529,0.342,1.131
H11,-3.986,0.512,0.715
H12,-2.327,-0.244,0.399
H13,-3.039,2.725,0.615
H14,-0.571,2.772,1.066
H15,-0.874,2.821,-0.651
H16,-0.341,0.882,-2.084
H17,1.042,-1.133,-2.385
H18,2.800,-2.615,-1.461
H19,3.098,-2.670,0.277
H20,1.698,-3.487,-0.404
H21,1.774,-1.258,1.822
H22,0.392,0.755,2.122

**S[C@@H]1CC[C@H]1c1ccncc1**

Bonds of each atom but hydrogen, with their lengths:
S1: C2 1.799, H12 1.339
C2: S1 1.799, C3 1.540, C5 1.546, H13 1.092
C3: C2 1.540, C4 1.545, H14 1.088, H15 1.088
C4: C3 1.545, C5 1.547, H16 1.089, H17 1.086
C5: C2 1.546, C4 1.547, C6 1.496, H18 1.094
C6: C5 1.496, C7 1.393, C11 1.392
C7: C6 1.393, C8 1.390, H19 1.081
C8: C7 1.390, N9 1.335, H20 1.082
N9: C8 1.335, C10 1.335
C10: N9 1.335, C11 1.390, H21 1.082
C11: C6 1.392, C10 1.390, H22 1.082

Aromatic bonds: C6:C7, C6:C11, C7:C8, C8:N9, N9:C10, C10:C11

Angles: S1–C2–C3 121°, S1–C2–C5 121°, C3–C2–C5 89°, C2–C3–C4 88°, C3–C4–C5 88°, C2–C5–C4 88°, C2–C5–C6 120°, C4–C5–C6 120°, C5–C6–C7 122°, C5–C6–C11 121°, C7–C6–C11 117°, C6–C7–C8 119°, C7–C8–N9 124°, C8–N9–C10 116°, N9–C10–C11 124°, C6–C11–C10 119°

atom,x (Å),y (Å),z (Å)
S1,2.231,1.215,1.946
C2,0.525,1.075,1.392
C3,-0.633,1.021,2.406
C4,-1.374,0.087,1.423
C5,-0.008,-0.237,0.772
C6,0.080,-0.444,-0.707
C7,1.164,0.023,-1.447
C8,1.191,-0.199,-2.819
N9,0.234,-0.844,-3.491
C10,-0.799,-1.292,-2.773
C11,-0.922,-1.117,-1.400
H12,2.214,0.131,2.732
H13,0.384,1.899,0.690
H14,-0.330,0.492,3.307
H15,-1.101,1.964,2.679
H16,-2.002,0.650,0.734
H17,-1.943,-0.738,1.842
H18,0.450,-1.082,1.294
H19,1.977,0.547,-0.964
H20,2.024,0.161,-3.409
H21,-1.570,-1.813,-3.326
H22,-1.792,-1.499,-0.883

**CC(=O)COCc1ccc([N+](=O)[O-])cc1**

Bonds of each atom but hydrogen, with their lengths:
C1: C2 1.500, H16 1.086, H17 1.090, H18 1.089
C2: C1 1.500, O3 1.209, C4 1.519
O3: C2 1.209
C4: C2 1.519, O5 1.408, H19 1.095, H20 1.095
O5: C4 1.408, C6 1.407
C6: O5 1.407, C7 1.503, H21 1.097, H22 1.098
C7: C6 1.503, C8 1.391, C15 1.395
C8: C7 1.391, C9 1.391, H23 1.079
C9: C8 1.391, C10 1.383, H24 1.078
C10: C9 1.383, N11 1.467, C14 1.388
N11: C10 1.467, O12 1.223, O13 1.222
O12: N11 1.223
O13: N11 1.222
C14: C10 1.388, C15 1.386, H25 1.078
C15: C7 1.395, C14 1.386, H26 1.082

Double bonds: C2=O3, N11=O12
Aromatic bonds: C7:C8, C7:C15, C8:C9, C9:C10, C10:C14, C14:C15

Angles: C1–C2–O3 123°, C1–C2–C4 118°, O3–C2–C4 118°, C2–C4–O5 111°, C4–O5–C6 112°, O5–C6–C7 110°, C6–C7–C8 122°, C6–C7–C15 119°, C8–C7–C15 120°, C7–C8–C9 120°, C8–C9–C10 119°, C9–C10–N11 119°, C9–C10–C14 122°, N11–C10–C14 119°, C10–N11–O12 118°, C10–N11–O13 118°, O12–N11–O13 125°, C10–C14–C15 118°, C7–C15–C14 121°

atom,x (Å),y (Å),z (Å)
C1,-1.058,-1.073,3.551
C2,-0.001,-0.088,3.955
O3,0.262,0.169,5.107
C4,0.781,0.616,2.860
O5,0.306,0.244,1.588
C6,1.031,0.872,0.559
C7,0.494,0.454,-0.781
C8,-0.603,-0.394,-0.893
C9,-1.078,-0.766,-2.146
C10,-0.441,-0.274,-3.271
N11,-0.934,-0.667,-4.596
O12,-0.355,-0.214,-5.573
O13,-1.891,-1.425,-4.643
C14,0.653,0.576,-3.190
C15,1.116,0.934,-1.934
H16,-1.492,-1.518,4.441
H17,-1.825,-0.565,2.967
H18,-0.628,-1.838,2.907
H19,0.687,1.695,3.020
H20,1.837,0.351,2.980
H21,2.093,0.605,0.629
H22,0.962,1.963,0.661
H23,-1.082,-0.764,0.000
H24,-1.926,-1.423,-2.257
H25,1.120,0.935,-4.093
H26,1.969,1.594,-1.851

**COCBN**

Bonds of each atom but hydrogen, with their lengths:
C1: O2 1.406, H6 1.087, H7 1.095, H8 1.094
O2: C1 1.406, C3 1.420
C3: O2 1.420, B4 1.573, H9 1.101, H10 1.100
B4: C3 1.573, N5 1.385, H11 1.192
N5: B4 1.385, H12 1.006, H13 1.003

Angles: C1–O2–C3 112°, O2–C3–B4 111°, C3–B4–N5 119°

atom,x (Å),y (Å),z (Å)
C1,0.390,0.062,2.046
O2,0.344,-0.328,0.696
C3,-0.394,0.592,-0.095
B4,-0.425,0.134,-1.600
N5,0.242,-1.025,-1.960
H6,0.954,-0.691,2.590
H7,-0.617,0.132,2.470
H8,0.882,1.033,2.159
H9,-1.419,0.685,0.295
H10,0.045,1.597,-0.014
H11,-1.009,0.769,-2.423
H12,0.735,-1.567,-1.271
H13,0.273,-1.391,-2.893

**C=CCNC(=O)NP(C)C**

Bonds of each atom but hydrogen, with their lengths:
C1: C2 1.331, H11 1.082, H12 1.082
C2: C1 1.331, C3 1.499, H13 1.084
C3: C2 1.499, N4 1.451, H14 1.089, H15 1.089
N4: C3 1.451, C5 1.363, H16 1.008
C5: N4 1.363, O6 1.219, N7 1.390
O6: C5 1.219
N7: C5 1.390, P8 1.706, H17 1.009
P8: N7 1.706, C9 1.826, C10 1.828
C9: P8 1.826, H18 1.092, H19 1.090, H20 1.088
C10: P8 1.828, H21 1.091, H22 1.092, H23 1.088

Double bonds: C1=C2, C5=O6

Angles: C1–C2–C3 124°, C2–C3–N4 112°, C3–N4–C5 119°, N4–C5–O6 123°, N4–C5–N7 116°, O6–C5–N7 121°, C5–N7–P8 128°, N7–P8–C9 101°, N7–P8–C10 101°, C9–P8–C10 99°

atom,x (Å),y (Å),z (Å)
C1,-0.790,3.229,2.585
C2,0.127,2.514,1.937
C3,0.518,1.119,2.320
N4,0.297,0.168,1.246
C5,1.241,0.024,0.273
O6,2.366,0.485,0.357
N7,0.856,-0.718,-0.838
P8,-0.683,-1.378,-1.164
C9,-0.937,-0.801,-2.878
C10,-0.253,-3.121,-1.508
H11,-1.043,4.235,2.279
H12,-1.308,2.827,3.446
H13,0.640,2.928,1.077
H14,1.579,1.078,2.561
H15,-0.048,0.795,3.192
H16,-0.652,-0.077,1.012
H17,1.623,-0.814,-1.487
H18,-0.081,-1.034,-3.515
H19,-1.822,-1.284,-3.292
H20,-1.100,0.275,-2.880
H21,-1.132,-3.636,-1.899
H22,0.555,-3.200,-2.238
H23,0.051,-3.610,-0.585

**COC[C@@H](O)[S@](C)=O**

Bonds of each atom but hydrogen, with their lengths:
C1: O2 1.412, H9 1.093, H10 1.094, H11 1.086
O2: C1 1.412, C3 1.407
C3: O2 1.407, C4 1.507, H12 1.096, H13 1.095
C4: C3 1.507, O5 1.388, S6 1.853, H14 1.094
O5: C4 1.388, H15 0.977
S6: C4 1.853, C7 1.794, O8 1.498
C7: S6 1.794, H16 1.088, H17 1.086, H18 1.087
O8: S6 1.498

Double bond: S6=O8

Angles: C1–O2–C3 111°, O2–C3–C4 108°, C3–C4–O5 110°, C3–C4–S6 114°, O5–C4–S6 107°, C4–S6–C7 98°, C4–S6–O8 100°, C7–S6–O8 105°

atom,x (Å),y (Å),z (Å)
C1,2.082,-0.461,-1.635
O2,1.289,-0.666,-0.485
C3,0.850,0.554,0.062
C4,0.061,0.243,1.308
O5,-0.578,1.390,1.757
S6,-1.247,-1.049,1.074
C7,-1.995,-0.395,-0.420
O8,-2.179,-0.672,2.185
H9,2.970,0.130,-1.396
H10,1.515,0.055,-2.416
H11,2.386,-1.439,-1.996
H12,0.221,1.106,-0.645
H13,1.699,1.195,0.323
H14,0.704,-0.203,2.073
H15,-1.323,1.068,2.300
H16,-1.343,-0.603,-1.266
H17,-2.938,-0.922,-0.531
H18,-2.171,0.670,-0.292

**C=C(CO/C=C\CC#N)C(=O)OC**

Bonds of each atom but hydrogen, with their lengths:
C1: C2 1.334, H14 1.079, H15 1.081
C2: C1 1.334, C3 1.505, C10 1.482
C3: C2 1.505, O4 1.418, H16 1.092, H17 1.087
O4: C3 1.418, C5 1.356
C5: O4 1.356, C6 1.332, H18 1.084
C6: C5 1.332, C7 1.505, H19 1.078
C7: C6 1.505, C8 1.468, H20 1.089, H21 1.087
C8: C7 1.468, N9 1.157
N9: C8 1.157
C10: C2 1.482, O11 1.210, O12 1.338
O11: C10 1.210
O12: C10 1.338, C13 1.433
C13: O12 1.433, H22 1.084, H23 1.087, H24 1.085

Double bonds: C1=C2, C5=C6, C10=O11
Triple bond: C8#N9

Angles: C1–C2–C3 124°, C1–C2–C10 123°, C3–C2–C10 113°, C2–C3–O4 112°, C3–O4–C5 115°, O4–C5–C6 121°, C5–C6–C7 122°, C6–C7–C8 111°, C7–C8–N9 178°, C2–C10–O11 123°, C2–C10–O12 114°, O11–C10–O12 123°, C10–O12–C13 114°

atom,x (Å),y (Å),z (Å)
C1,-0.936,0.180,-0.847
C2,-0.781,-0.466,0.310
C3,0.549,-0.915,0.852
O4,1.635,-0.459,0.062
C5,2.012,0.822,0.296
C6,2.852,1.449,-0.526
C7,3.377,0.789,-1.773
C8,2.372,0.795,-2.843
N9,1.550,0.804,-3.657
C10,-1.924,-0.832,1.180
O11,-1.785,-1.438,2.218
O12,-3.112,-0.433,0.712
C13,-4.222,-0.789,1.545
H14,-1.921,0.468,-1.181
H15,-0.092,0.419,-1.478
H16,0.665,-0.581,1.885
H17,0.606,-2.001,0.855
H18,1.608,1.288,1.187
H19,3.140,2.463,-0.300
H20,3.639,-0.250,-1.576
H21,4.268,1.295,-2.137
H22,-5.096,-0.385,1.048
H23,-4.295,-1.870,1.633
H24,-4.106,-0.357,2.534